# Proton affinities (calculated, gas phase, 298.15 K, ±2 kJ/mol)

## O=C1CC(Cc2ccccc2)CN1O

ion formed: atom | proton affinity (kJ/mol)
ON1CC(Cc2ccccc2)CC1=[OH+]: O | 910

## O=C1CC(Cc2ccccc2)CN1[N+](=O)[O-]

O=[N+]([O-])N1CC(Cc2ccccc2)CC1=[OH+]: O | 874

## O=C1CC(Cl)CN1Br

[OH+]=C1CC(Cl)CN1Br: O | 861